# Acidities, computed (isolated molecules, 298.15 K, ±0.5 kcal/mol)

## C#CCC(C)(C)C=O

ion formed,atom,deprotonation enthalpy (kcal/mol)
[C-]#CCC(C)(C)C=O,C,373.3

## CC(=S)OCS(C)=O

ion formed,atom,deprotonation enthalpy (kcal/mol)
CC(=S)O[CH-]S(C)=O,C,361.1
[CH2-]S(=O)COC(C)=S,C,365.7